**Calculated deprotonation enthalpies (isolated molecules, 298.15 K, machine-learned potential, ±0.5 kcal/mol)**

**CC1CCCCCN1**

{"ion_formed": "CC1CCCCC[N-]1", "atom": "N", "deprotonation_enthalpy_kcal_per_mol": 388.7}

**CC1CCCN1B(O)O**

{"ion_formed": "CC1CCCN1B([O-])O", "atom": "O", "deprotonation_enthalpy_kcal_per_mol": 360.7}

**CC1CCCNC1**

{"ion_formed": "CC1CCC[N-]C1", "atom": "N", "deprotonation_enthalpy_kcal_per_mol": 390.4}

**CC1CCNC(C)C1**

{"ion_formed": "CC1CC[N-]C(C)C1", "atom": "N", "deprotonation_enthalpy_kcal_per_mol": 388.3}

**CC1CCNCN1**

{"ion_formed": "CC1CCNC[N-]1", "atom": "N", "deprotonation_enthalpy_kcal_per_mol": 385.0}
{"ion_formed": "CC1CC[N-]CN1", "atom": "N", "deprotonation_enthalpy_kcal_per_mol": 386.2}